Proton affinities (calculated, isolated molecules, 298.15 K, from a machine-learned potential, ±0.5 kcal/mol)

NCCOC(=O)NCN

| ion formed | atom | proton affinity (kcal/mol) |
| --- | --- | --- |
| NCNC(=O)OCC[NH3+] | N | 229.4 |
| NCCOC(=O)NC[NH3+] | N | 227.4 |

ONC1CCCSCC1

| ion formed | atom | proton affinity (kcal/mol) |
| --- | --- | --- |
| O[NH2+]C1CCCSCC1 | N | 220.4 |
| ONC1CCC[SH+]CC1 | S | 205.2 |
| [OH2+]NC1CCCSCC1 | O | 183.8 |

O=C(CF)NCC1CC1

| ion formed | atom | proton affinity (kcal/mol) |
| --- | --- | --- |
| [OH+]=C(CF)NCC1CC1 | O | 208.3 |

2-carboxymethylfuran (O=C(O)Cc1ccco1)

| ion formed | atom | proton affinity (kcal/mol) |
| --- | --- | --- |
| OC(=[OH+])Cc1ccco1 | O | 197.9 |
| O=C([OH2+])Cc1ccco1 | O | 179.3 |

N#CCC1CCCC1=O

| ion formed | atom | proton affinity (kcal/mol) |
| --- | --- | --- |
| [NH+]#CCC1CCCC1=O | N | 195.5 |
| N#CCC1CCCC1=[OH+] | O | 195.5 |

CC1CCCC(C#N)O1

| ion formed | atom | proton affinity (kcal/mol) |
| --- | --- | --- |
| CC1CCCC(C#[NH+])O1 | N | 190.3 |
| CC1CCCC(C#N)[OH+]1 | O | 188.1 |

CSBCCN

| ion formed | atom | proton affinity (kcal/mol) |
| --- | --- | --- |
| CSBCC[NH3+] | N | 226.2 |

C=CCCC(=O)OC

| ion formed | atom | proton affinity (kcal/mol) |
| --- | --- | --- |
| C=CCCC(=[OH+])OC | O | 205.5 |
| C=CCCC(=O)[OH+]C | O | 187.2 |

O=C1CC(O)CCN1S

| ion formed | atom | proton affinity (kcal/mol) |
| --- | --- | --- |
| OC1CCN(S)C(=[OH+])C1 | O | 218.7 |

CC(=O)NCC(N)O

| ion formed | atom | proton affinity (kcal/mol) |
| --- | --- | --- |
| CC(=O)NCC([NH3+])O | N | 225.5 |
| CC(=[OH+])NCC(N)O | O | 218.2 |

CN1CCC(Cl)CC1

| ion formed | atom | proton affinity (kcal/mol) |
| --- | --- | --- |
| C[NH+]1CCC(Cl)CC1 | N | 227.8 |